## Bond dissociation enthalpies of CS(=O)(=O)C(O)(C#N)Cc1ccc(Cl)cc1 (computed, isolated molecules, 298.15 K, some bonds left out, ±0.6 kcal/mol)

bond,radicals formed,bond dissociation enthalpy (kcal/mol)
C-S,C[S](=O)=O + N#C[C](O)Cc1ccc(Cl)cc1,56.4
C-C,CS(=O)(=O)[C](O)C#N + [CH2]c1ccc(Cl)cc1,68.2
C-S,[CH3] (methyl radical) + N#CC(O)(Cc1ccc(Cl)cc1)[S](=O)=O,72.6
C-O,CS(=O)(=O)[C](C#N)Cc1ccc(Cl)cc1 + [OH] (hydroxyl radical),87.4
C-H,CS(=O)(=O)C(O)(C#N)[CH]c1ccc(Cl)cc1 + [H] (hydrogen atom),92.5
C-Cl,CS(=O)(=O)C(O)(C#N)Cc1cc[c]cc1 + [Cl] (chlorine atom),96.9
C-H,[CH2]S(=O)(=O)C(O)(C#N)Cc1ccc(Cl)cc1 + [H] (hydrogen atom),104.5
C-C,CS(=O)(=O)[C](O)Cc1ccc(Cl)cc1 + [C]#N,105.8
C-C,[CH2]C(O)(C#N)S(C)(=O)=O + Clc1cc[c]cc1,106.1
C-H,CS(=O)(=O)C(O)(C#N)Cc1[c]cc(Cl)cc1 + [H] (hydrogen atom),113.7
C-H,CS(=O)(=O)C(O)(C#N)Cc1c[c]c(Cl)cc1 + [H] (hydrogen atom),114.8